## Calculated electron affinities of radicals (gas phase, 298.15 K, ±0.6 kcal/mol)

| radical | anion | electron affinity (kcal/mol) |
| --- | --- | --- |
| CSc1cccc([N]C(=O)CC(=O)O)c1 | CSc1cccc([N-]C(=O)CC(=O)O)c1 | 85.2 |
| CSc1cccc(NC(=O)[CH]C(=O)O)c1 | CSc1cccc(NC(=O)[CH-]C(=O)O)c1 | 73.9 |
| CSc1cccc(NC(=O)CC([O])=O)c1 | CSc1cccc(NC(=O)CC(=O)[O-])c1 | 102.0 |
| CSc1cccc([N]C(=O)CC(C)=O)c1 | CSc1cccc([N-]C(=O)CC(C)=O)c1 | 73.3 |
| CSc1cccc(NC(=O)[CH]C(C)=O)c1 | CSc1cccc(NC(=O)[CH-]C(C)=O)c1 | 73.4 |
| [CH2]C(=O)CC(=O)Nc1cccc(SC)c1 | [CH2-]C(=O)CC(=O)Nc1cccc(SC)c1 | 65.5 |
| CSc1cccc([N]C(=O)CC(N)=O)c1 | CSc1cccc([N-]C(=O)CC(N)=O)c1 | 74.3 |
| CSc1cccc(NC(=O)[CH]C(N)=O)c1 | CSc1cccc(NC(=O)[CH-]C(N)=O)c1 | 67.9 |
| CSc1cccc(NC(=O)CC([NH])=O)c1 | CSc1cccc(NC(=O)CC([NH-])=O)c1 | 88.1 |
| CSc1cccc([N]C(=O)CCO)c1 | CSc1cccc([N-]C(=O)CCO)c1 | 71.9 |
| CSc1cccc(NC(=O)[CH]CO)c1 | CSc1cccc(NC(=O)[CH-]CO)c1 | 51.9 |